Geometry (computed, isolated molecules, Å, at the energy minimum)

CC(C)c1csc(Br)n1, C6H8BrNS:

17
CC(C)c1csc(Br)n1
C 0.5661 0.7187 -1.6738
C -0.3991 0.6919 -0.4909
C -0.1089 1.8449 0.4674
C -0.3169 -0.6216 0.2269
C -1.3286 -1.5220 0.3798
S -0.7891 -2.8869 1.2710
C 0.7600 -2.1462 1.3727
Br 2.1533 -3.0115 2.2695
N 0.8834 -0.9950 0.8046
H 1.5903 0.6066 -1.3199
H 0.4865 1.6673 -2.2041
H 0.3575 -0.0878 -2.3755
H -1.4212 0.7893 -0.8641
H -0.1872 2.7985 -0.0540
H -0.8060 1.8505 1.3044
H 0.9009 1.7513 0.8653
H -2.3411 -1.4481 0.0208

Rotational constants (GHz): 1.789, 0.523, 0.443

CC(C)c1csc(C(=O)O)n1, C7H9NO2S:

20
CC(C)c1csc(C(=O)O)n1
C 2.1837 -0.5834 0.1115
C 1.2075 -0.0325 -0.9258
C 1.3469 1.4827 -1.0531
C -0.2012 -0.4040 -0.5722
C -1.0525 -1.1706 -1.3225
S -2.5658 -1.3488 -0.5497
C -1.9769 -0.3885 0.7344
C -2.8093 -0.0568 1.9204
O -3.9378 -0.4378 2.0591
O -2.1745 0.7077 2.8143
N -0.7486 0.0375 0.6061
H 3.2078 -0.3328 -0.1625
H 1.9746 -0.1515 1.0896
H 2.1039 -1.6664 0.1940
H 1.4269 -0.4900 -1.8930
H 1.1143 1.9605 -0.1020
H 0.6718 1.8811 -1.8092
H 2.3674 1.7466 -1.3284
H -0.8547 -1.6255 -2.2784
H -1.2835 0.8725 2.4673

Rotational constants (GHz): 1.651, 0.642, 0.513

CC(C)c1csc(C(N)=O)n1, C7H10N2OS:

21
CC(C)c1csc(C(N)=O)n1
C -2.3996 0.0435 -0.1881
C -1.3541 -1.0647 -0.2930
C -1.2190 -1.8083 1.0338
C -0.0315 -0.5015 -0.7208
C 0.6524 -0.8186 -1.8631
S 2.1163 0.0565 -1.9650
C 1.7287 0.7986 -0.4704
C 2.6607 1.7958 0.1249
N 2.2315 2.3022 1.2990
O 3.7006 2.0979 -0.4305
N 0.5992 0.4284 0.0685
H -2.5167 0.5684 -1.1353
H -2.0985 0.7685 0.5673
H -3.3655 -0.3710 0.0993
H -1.6669 -1.7727 -1.0638
H -0.4914 -2.6158 0.9635
H -0.8905 -1.1217 1.8134
H -2.1779 -2.2320 1.3308
H 0.3603 -1.5165 -2.6295
H 1.3602 1.9872 1.6851
H 2.8017 2.9758 1.7738

Rotational constants (GHz): 1.673, 0.636, 0.511

CC(C)c1csc(N(C)C)n1, C8H14N2S:

25
CC(C)c1csc(N(C)C)n1
C 2.1442 2.0176 -0.0825
C 1.9622 0.8722 -1.0763
C 2.9181 -0.2753 -0.7586
C 0.5409 0.3944 -1.0736
C -0.3169 0.4520 -2.1247
S -1.8578 -0.1848 -1.6770
C -1.2139 -0.5139 -0.0869
N -1.9667 -1.1458 0.8652
C -3.4035 -1.1447 0.6997
C -1.4842 -1.0491 2.2307
N 0.0243 -0.1467 0.0872
H 3.1778 2.3638 -0.0860
H 1.8964 1.6796 0.9232
H 1.4969 2.8586 -0.3288
H 2.1763 1.2411 -2.0823
H 2.8146 -1.0848 -1.4801
H 2.7048 -0.6740 0.2324
H 3.9505 0.0740 -0.7767
H -0.1380 0.8359 -3.1139
H -3.8405 -0.1502 0.8444
H -3.8380 -1.8286 1.4245
H -3.6656 -1.4991 -0.2960
H -0.4180 -1.2459 2.2484
H -1.6600 -0.0550 2.6549
H -2.0040 -1.7911 2.8325

Rotational constants (GHz): 1.634, 0.636, 0.512

CC(C)c1csc(O)n1, C6H9NOS:

18
CC(C)c1csc(O)n1
C 0.2967 -0.4196 -1.9382
C 0.4109 0.6263 -0.8312
C 1.8457 0.7152 -0.3167
C -0.5333 0.3125 0.2894
C -1.5632 1.0913 0.7095
S -2.3928 0.3418 2.0276
C -1.2787 -0.9689 1.9048
O -1.3975 -2.0004 2.7526
N -0.3766 -0.8764 0.9869
H 0.5687 -1.4017 -1.5530
H -0.7203 -0.4748 -2.3244
H 0.9667 -0.1751 -2.7624
H 0.1182 1.5990 -1.2336
H 1.9405 1.4740 0.4591
H 2.1498 -0.2422 0.1046
H 2.5267 0.9656 -1.1299
H -1.8747 2.0466 0.3237
H -0.6868 -2.6131 2.5312

Rotational constants (GHz): 2.632, 0.916, 0.794